**Geometry, computed (gas phase, Å, at the energy minimum)**

26
C10H8F3NO4
H -0.89 3.15 -0.61
F -2.67 -3.25 0.34
C -1.35 1.00 -0.30
C 0.10 0.56 -0.41
O -2.15 -1.16 0.16
H -1.81 0.91 -1.29
O -1.93 2.87 1.09
H -1.67 0.18 1.67
O 4.48 -1.24 -1.69
F -2.01 -2.21 2.11
C -2.14 0.17 0.69
C 2.73 -0.24 -0.57
C -1.40 2.47 0.08
C -2.69 -2.09 0.97
H -0.12 -0.30 -2.36
H 2.26 -1.02 -2.51
N 4.13 -0.67 -0.67
H -3.16 0.54 0.78
C 0.56 -0.10 -1.54
O 4.86 -0.42 0.28
C 0.98 0.81 0.65
C 2.30 0.41 0.57
C 1.88 -0.51 -1.64
H 3.00 0.60 1.37
F -3.95 -1.80 1.30
H 0.63 1.33 1.53
SMILES: O=C[C@H](COC(F)(F)F)c1ccc([N+](=O)[O-])cc1